Proton affinities of COC(=O)OCS, calculated (gas phase, 298.15 K, from a machine-learned potential, ±0.4 kcal/mol)

ion formed,atom,proton affinity (kcal/mol)
COC(=[OH+])OCS,O,195.0
COC(=O)OC[SH2+],S,184.8
COC(=O)[OH+]CS,O,176.1
C[OH+]C(=O)OCS,O,174.1